Calculated geometry (gas phase, Å, at the energy minimum):

NC(=O)CSc1ccnc2ccncc12, C10H9N3OS:

24
NC(=O)CSc1ccnc2ccncc12
O -3.07 -1.53 -2.44
C 1.59 2.15 2.34
H 1.35 3.05 2.87
H 2.56 -1.06 0.53
C -0.91 0.80 -0.67
H 3.39 1.74 3.41
H -0.40 -2.46 -3.03
C 0.73 1.70 1.32
N 3.06 0.27 1.99
H -1.62 0.52 -1.44
H -2.04 2.56 -0.15
C 2.26 -0.15 1.03
C 1.07 0.51 0.64
N -2.12 -2.65 -0.72
H -1.29 -2.81 -0.18
C -2.08 -1.91 -1.84
C -0.70 -1.61 -2.41
H -0.78 -0.74 -3.05
N -0.39 2.43 1.03
H -3.02 -2.83 -0.30
C 0.21 0.05 -0.40
C 2.71 1.42 2.63
S 0.65 -1.43 -1.23
C -1.15 1.98 0.07

Rotational constants (GHz): 1.171, 0.345, 0.289

NC(=O)CSc1nnsn1, C3H4N4OS2:

14
NC(=O)CSc1nnsn1
N -1.17 1.53 0.26
S 1.64 -0.48 0.62
C 0.43 -1.61 0.10
C 1.14 1.02 -0.27
N 0.52 -2.88 0.47
H -1.87 1.98 0.81
H 2.05 1.61 -0.34
N -0.63 -1.27 -0.71
S -0.75 -3.62 -0.21
O 0.48 2.73 1.26
N -1.38 -2.30 -0.96
C 0.12 1.84 0.50
H 0.80 0.75 -1.26
H -1.40 0.71 -0.27

Rotational constants (GHz): 2.399, 0.592, 0.505

NC(=O)Cc1cc(CO)cc2ccccc12, C13H13NO2:

29
NC(=O)Cc1cc(CO)cc2ccccc12
O 0.51 -3.76 1.65
H -0.30 2.71 -1.51
O 2.80 2.97 0.56
H -1.51 -2.42 0.22
H 2.12 -1.40 0.33
H 1.19 3.61 1.56
C -0.02 -0.27 0.98
C -1.58 -1.57 -0.45
C -2.38 -1.66 -1.57
C -2.48 -0.57 -2.46
C 1.40 3.23 0.56
H 1.14 4.00 -0.16
H 3.03 2.61 -0.30
H -2.93 -2.57 -1.77
H -0.86 -1.78 2.28
C -0.85 -0.39 -0.17
H 2.44 -3.10 0.22
C -0.21 1.88 -0.81
H -3.10 -0.65 -3.34
C -1.78 0.58 -2.21
C 0.11 -1.41 1.95
H 1.32 0.99 2.05
C 0.68 0.89 1.19
H 0.65 -1.08 2.83
N 1.96 -2.34 0.66
C 0.85 -2.63 1.40
C -0.95 0.70 -1.07
C 0.59 1.99 0.29
H -1.85 1.43 -2.89

Rotational constants (GHz): 0.611, 0.473, 0.291

NC(=O)Cc1cnnc2nc(C(F)F)nnc12, C8H6F2N6O:

23
NC(=O)Cc1cnnc2nc(C(F)F)nnc12
C 0.20 -2.81 1.09
C -0.86 1.48 0.22
H 0.12 -3.72 -0.72
N -1.82 1.13 2.26
C -0.00 0.39 0.35
N -1.76 1.85 1.18
F 1.40 3.13 -3.21
C 0.80 -1.58 1.76
C 0.14 2.65 -3.07
H 1.05 -2.26 -0.69
H 0.84 -1.79 2.83
H -0.56 3.48 -3.06
N -0.82 2.24 -0.90
N 0.91 0.78 -1.71
N 0.88 0.06 -0.64
H 1.80 -1.39 1.38
C -0.07 -0.38 1.53
H -1.16 -0.46 3.38
N 0.55 -2.98 -0.21
C 0.05 1.85 -1.79
C -1.01 0.05 2.44
O -0.54 -3.57 1.70
F -0.12 1.84 -4.12

Rotational constants (GHz): 0.833, 0.295, 0.236

NC(=O)Cc1cnnnc1, C5H6N4O:

16
NC(=O)Cc1cnnnc1
H -1.06 -0.83 1.16
H 0.00 -3.51 -0.85
C -0.33 -1.51 -0.77
C -0.90 -0.44 0.15
C -0.03 0.77 0.21
H 0.43 0.69 2.31
O 0.06 -1.25 -1.89
H -0.13 1.33 -1.88
H -0.64 -2.97 0.66
H -1.88 -0.18 -0.26
N -0.33 -2.77 -0.27
C 0.57 1.21 1.37
N 1.35 2.28 1.43
N 1.05 2.63 -0.82
C 0.26 1.56 -0.90
N 1.58 2.98 0.34

Rotational constants (GHz): 3.434, 0.820, 0.713

NC(=O)Cc1nc(OC(F)(F)F)c(CCCO)c2[nH]c(Br)nc12, C12H12BrF3N4O3:

35
NC(=O)Cc1nc(OC(F)(F)F)c(CCCO)c2[nH]c(Br)nc12
F 3.83 -3.08 -0.02
F 2.31 -3.02 1.50
C 1.93 2.89 0.66
H 1.12 4.59 0.10
H -3.99 -0.87 -0.22
C -1.44 -0.05 0.16
N -0.94 1.97 -0.58
C 2.53 -2.88 0.20
C 1.00 -1.09 -0.11
H -0.41 2.81 -0.76
C -1.20 -1.37 0.52
Br -3.36 3.36 -0.33
N 0.04 -1.86 0.38
C 2.02 1.05 -1.10
C -2.25 1.88 -0.20
H -2.83 -1.73 1.83
O 2.27 -1.62 -0.24
H 3.60 2.40 -0.58
O 1.29 3.74 -0.31
C -2.26 -2.27 1.07
H -1.79 -3.15 1.51
C -0.40 0.73 -0.34
N -2.62 0.71 0.23
C 2.79 1.88 -0.07
H 1.17 2.39 1.27
H -4.69 -2.10 -1.23
C 0.89 0.24 -0.52
F 1.86 -3.81 -0.45
C -3.23 -2.77 -0.00
O -3.23 -3.92 -0.39
H 2.56 3.50 1.32
N -4.10 -1.84 -0.46
H 1.61 1.71 -1.86
H 3.23 1.21 0.67
H 2.71 0.37 -1.60

Rotational constants (GHz): 0.266, 0.140, 0.096